**Computed reaction enthalpies from bond strengths (gas phase, 298.15 K, bond dissociation enthalpies in kJ/mol, ±2 kJ/mol)**

O=C(O)N1CCC(Cc2ccccc2)C1 + [H][H] → O=CN1CCC(Cc2ccccc2)C1 + O
Broken: C-O in O=C(O)N1CCC(Cc2ccccc2)C1 455.5, H-H in [H][H] 435.4
Formed: C-H in O=CN1CCC(Cc2ccccc2)C1 393.2, O-H in O 496.4
ΔH = 890.9 - 889.6 = 1.3 kJ/mol

C=Cc1coc(SC)n1 + OO → CSc1nc(O)co1 + C=CO
Broken: C-C in C=Cc1coc(SC)n1 521.1, O-O in OO 209.5
Formed: C-O in CSc1nc(O)co1 491.7, C-O in C=CO 458.8
ΔH = 730.6 - 950.5 = -219.9 kJ/mol